Conformers, calculated (isolated molecules, atoms numbered as in the SMILES, hydrogens last, machine-learned potential, ±0.4 kJ/mol)

**CSC[C@@H](Br)C(C)C**

conformer: shape, energy above the lowest (kJ/mol)
- 1: C1-S2-C3-C4 -68°; S2-C3-C4-Br5 177°; C3-C4-C6-C7 175°, 0.00
- 2: C1-S2-C3-C4 95°; S2-C3-C4-Br5 171°; C3-C4-C6-C7 172°, 1.94
- 3: C1-S2-C3-C4 -169°; S2-C3-C4-Br5 178°; C3-C4-C6-C7 178°, 2.20
- 4: C1-S2-C3-C4 71°; S2-C3-C4-Br5 69°; C3-C4-C6-C7 174°, 7.08
- 5: C1-S2-C3-C4 101°; S2-C3-C4-Br5 -73°; C3-C4-C6-C7 50°, 7.15

**c1nc(CN[C@@H](OC2CC2)C2CCC2)nc2c1CCCCC2**

- 1: N2-C3-C4-N5 11°; C3-C4-N5-C6 -150°; C4-N5-C6-O7 90°; N5-C6-O7-C8 -66°; C6-O7-C8-C9 93°; hydrogen bond N5-H···N2 2.17 Å, 0.00
- 2: N2-C3-C4-N5 55°; C3-C4-N5-C6 64°; C4-N5-C6-O7 -57°; N5-C6-O7-C8 -76°; C6-O7-C8-C9 -152°, 1.58
- 3: N2-C3-C4-N5 134°; C3-C4-N5-C6 -75°; C4-N5-C6-O7 61°; N5-C6-O7-C8 -151°; C6-O7-C8-C9 84°, 2.10
- 4: N2-C3-C4-N5 138°; C3-C4-N5-C6 -77°; C4-N5-C6-O7 52°; N5-C6-O7-C8 -109°; C6-O7-C8-C9 -145°, 2.32
- 5: N2-C3-C4-N5 95°; C3-C4-N5-C6 80°; C4-N5-C6-O7 63°; N5-C6-O7-C8 -103°; C6-O7-C8-C9 121°, 8.33

**C=C/C(O)=C/C(=O)CC1CCC1**

- 1: C1-C2-C3-O4 0°; C2-C3-O4-H16 180°; C3-C5-C6-O7 0°; C5-C6-C8-C9 -172°; C6-C8-C9-C10 174°; hydrogen bond O4-H···O7 1.66 Å, 0.00
- 2: C1-C2-C3-O4 0°; C2-C3-O4-H16 -180°; C3-C5-C6-O7 -1°; C5-C6-C8-C9 -79°; C6-C8-C9-C10 -168°; hydrogen bond O4-H···O7 1.65 Å, 0.48
- 3: C1-C2-C3-O4 0°; C2-C3-O4-H16 -180°; C3-C5-C6-O7 1°; C5-C6-C8-C9 73°; C6-C8-C9-C10 64°; hydrogen bond O4-H···O7 1.65 Å, 0.56
- 4: C1-C2-C3-O4 0°; C2-C3-O4-H16 -179°; C3-C5-C6-O7 0°; C5-C6-C8-C9 -178°; C6-C8-C9-C10 173°; hydrogen bond O4-H···O7 1.66 Å, 3.24

**C=C/C(O)=C\C(=O)CC1CCC1**

- 1: C1-C2-C3-O4 1°; C2-C3-O4-H16 -180°; C3-C5-C6-O7 2°; C5-C6-C8-C9 177°; C6-C8-C9-C10 -175°, 0.00
- 2: C1-C2-C3-O4 -11°; C2-C3-O4-H16 -10°; C3-C5-C6-O7 -2°; C5-C6-C8-C9 -174°; C6-C8-C9-C10 70°, 3.81
- 3: C1-C2-C3-O4 11°; C2-C3-O4-H16 10°; C3-C5-C6-O7 2°; C5-C6-C8-C9 -176°; C6-C8-C9-C10 175°, 3.85
- 4: C1-C2-C3-O4 11°; C2-C3-O4-H16 10°; C3-C5-C6-O7 6°; C5-C6-C8-C9 75°; C6-C8-C9-C10 65°, 5.39

**NCc1nnc(Oc2sncc2C(N)=O)[nH]1**

- 1: H17-N1-C2-C3 77°; N1-C2-C3-N4 -147°; N5-C6-O7-C8 25°; C6-O7-C8-S9 100°; C11-C12-C13-N14 -145°; hydrogen bond N14-H···N5 2.02 Å, 0.00
- 2: H17-N1-C2-C3 -76°; N1-C2-C3-N4 148°; N5-C6-O7-C8 -4°; C6-O7-C8-S9 2°; C11-C12-C13-N14 20°, 0.24
- 3: H17-N1-C2-C3 171°; N1-C2-C3-N4 146°; N5-C6-O7-C8 -37°; C6-O7-C8-S9 140°; C11-C12-C13-N14 -35°, 3.20
- 4: H17-N1-C2-C3 -71°; N1-C2-C3-N4 136°; N5-C6-O7-C8 -102°; C6-O7-C8-S9 87°; C11-C12-C13-N14 33°; hydrogen bond N16-H···O15 1.94 Å, 4.38

**C[P@@](CBr)[C@@H]1Cc2cnc(CO)cc2[C@@H]1/C=N\O**

- 1: C1-P2-C3-Br4 53°; C1-P2-C5-C6 -170°; N9-C10-C11-O12 0°; C10-C11-O12-H30 0°; C14-C15-C16-N17 125°; hydrogen bond O12-H···N9 1.97 Å, 0.00
- 2: C1-P2-C3-Br4 53°; C1-P2-C5-C6 -169°; N9-C10-C11-O12 180°; C10-C11-O12-H30 180°; C14-C15-C16-N17 127°, 8.77
- 3: C1-P2-C3-Br4 -73°; C1-P2-C5-C6 -174°; N9-C10-C11-O12 1°; C10-C11-O12-H30 -1°; C14-C15-C16-N17 121°; hydrogen bond O12-H···N9 1.98 Å, 9.98
- 4: C1-P2-C3-Br4 52°; C1-P2-C5-C6 -165°; N9-C10-C11-O12 4°; C10-C11-O12-H30 -4°; C14-C15-C16-N17 -56°; hydrogen bond O12-H···N9 1.97 Å, 12.01